Reaction thermochemistry (calculated, isolated molecules, 298.15 K, machine-learned potential, ±1.1 kcal/mol)

reaction	type	heat of reaction (kcal/mol)	ΔG (kcal/mol)
c1ccc(CC2CCC(c3ccncc3)C2)cc1 + O[N+](=O)[O-] = O=[N+]([O-])c1cccc(CC2CCC(c3ccncc3)C2)c1 + O	nitration of the aromatic ring with nitric acid	-30.9	-29.2